Calculated enthalpies of isomers (gas phase, 298.15 K)

C5H6F3NO3S (±1 kJ/mol)

isomer	enthalpy above the lowest of these (kJ/mol)
O=[N+]([O-])[C@H]1CSC[C@H]1OC(F)(F)F	3
O=[N+]([O-])[C@H]1CSC[C@@H]1OC(F)(F)F	0

C8H8F3NO (±1 kJ/mol)

isomer	enthalpy above the lowest of these (kJ/mol)
N#C[C@H]1CCC(=O)[C@H](C(F)(F)F)C1	0
N#C[C@H]1CCC(=O)[C@@H](C(F)(F)F)C1	4

C10H13OP (±2 kJ/mol)

isomer	enthalpy above the lowest of these (kJ/mol)
C=Cc1ccc(P(C)(C)=O)cc1	0
CC(=O)c1cccc(P(C)C)c1	84
CP(C)[C@H]1C=C(c2ccco2)C1	281
CP(C)/C=C/C=C/c1ccco1	233